**Reaction thermochemistry (calculated, gas phase, 298.15 K, from a machine-learned potential, ±0.03 eV)**

reaction: type, heat of reaction (eV)
O=C(O)Cc1ccnc(O)c1 + O[N+](=O)[O-] = O=C(O)Cc1ccnc(O)c1[N+](=O)[O-] + O: nitration of the aromatic ring with nitric acid, -1.111
C#CC1CC(N)CCC1=O + [H][H] = C#CC1CC(N)CCC1O: hydrogenation of the C=O bond, -0.780